# Conformers of N[C@@]12S[C@@H]1C[C@@H]2S, calculated (isolated molecules, atoms numbered as in the SMILES, hydrogens last, ±0.4 kJ/mol)

{"conformer": "1", "shape": "H8-N1-C2-S3 -35°; C5-C6-S7-H14 -56°", "relative_energy_kj_per_mol": 0.00}
{"conformer": "2", "shape": "H8-N1-C2-S3 -35°; C5-C6-S7-H14 117°", "relative_energy_kj_per_mol": 8.64}

14
N[C@@]12S[C@@H]1C[C@@H]2S conformer 1, 0.00 kJ/mol
N 0.77 0.94 1.65
C 0.36 0.10 0.61
S 1.01 -1.63 0.36
C -0.67 -0.96 0.59
C -1.21 -0.49 -0.77
C -0.14 0.65 -0.73
S 1.01 0.91 -2.08
H 0.95 0.42 2.50
H 1.62 1.43 1.40
H -1.26 -1.33 1.42
H -2.22 -0.10 -0.73
H -1.11 -1.21 -1.58
H -0.61 1.61 -0.55
H 1.50 -0.34 -2.07

14
N[C@@]12S[C@@H]1C[C@@H]2S conformer 2, 8.64 kJ/mol
N -1.35 -1.50 0.08
C -0.49 -0.44 0.38
S -0.48 0.47 2.00
C 0.82 -0.44 1.09
C 1.43 0.50 0.04
C 0.06 0.48 -0.71
S -0.84 2.01 -1.00
H -1.53 -2.07 0.90
H -2.24 -1.15 -0.25
H 1.30 -1.27 1.58
H 2.22 0.04 -0.54
H 1.75 1.47 0.42
H 0.14 -0.07 -1.65
H -0.79 1.97 -2.33